# Reaction enthalpies from bond strengths (calculated, gas phase, 298.15 K, bond dissociation enthalpies in kJ/mol, ±2 kJ/mol)

O=C(O)CCCCCCl + C → CCCCCCl + CC(=O)O: ΔH 11.2 kJ/mol
  broken: C-C in O=C(O)CCCCCCl 359.5, C-H in C 438.0
  formed: C-C in CCCCCCl 373.7, C-H in CC(=O)O 412.6